Bond dissociation enthalpies, calculated (gas phase, 298.15 K, some bonds left out, ±0.5 kcal/mol)

**CCC1CCCC(C)O1**

{"bond": "C-H", "radicals_formed": "[CH2]C1CCCC(CC)O1 + hydrogen atom, [H]", "bond_dissociation_enthalpy_kcal_per_mol": 102.8}
{"bond": "C-H", "radicals_formed": "[CH2]CC1CCCC(C)O1 + hydrogen atom, [H]", "bond_dissociation_enthalpy_kcal_per_mol": 101.5}
{"bond": "C-H", "radicals_formed": "CCC1CC[CH]C(C)O1 + hydrogen atom, [H]", "bond_dissociation_enthalpy_kcal_per_mol": 100.6}
{"bond": "C-H", "radicals_formed": "CCC1[CH]CCC(C)O1 + hydrogen atom, [H]", "bond_dissociation_enthalpy_kcal_per_mol": 100.5}
{"bond": "C-H", "radicals_formed": "C[CH]C1CCCC(C)O1 + hydrogen atom, [H]", "bond_dissociation_enthalpy_kcal_per_mol": 100.0}
{"bond": "C-H", "radicals_formed": "CCC1C[CH]CC(C)O1 + hydrogen atom, [H]", "bond_dissociation_enthalpy_kcal_per_mol": 98.9}
{"bond": "C-H", "radicals_formed": "CC[C]1CCCC(C)O1 + hydrogen atom, [H]", "bond_dissociation_enthalpy_kcal_per_mol": 95.2}
{"bond": "C-H", "radicals_formed": "CCC1CCC[C](C)O1 + hydrogen atom, [H]", "bond_dissociation_enthalpy_kcal_per_mol": 95.0}
{"bond": "C-C", "radicals_formed": "methyl radical, [CH3] + [CH2]C1CCCC(C)O1", "bond_dissociation_enthalpy_kcal_per_mol": 90.8}
{"bond": "C-C", "radicals_formed": "CCC1CCC[CH]O1 + methyl radical, [CH3]", "bond_dissociation_enthalpy_kcal_per_mol": 88.8}
{"bond": "C-C", "radicals_formed": "ethyl radical, [CH2]C + CC1CCC[CH]O1", "bond_dissociation_enthalpy_kcal_per_mol": 87.7}

**CCC1CCCC(C2CC2)O1**

{"bond": "C-H", "radicals_formed": "CCC1CCCC(C2[CH]C2)O1 + hydrogen atom, [H]", "bond_dissociation_enthalpy_kcal_per_mol": 108.8}
{"bond": "C-H", "radicals_formed": "CCC1CCCC([C]2CC2)O1 + hydrogen atom, [H]", "bond_dissociation_enthalpy_kcal_per_mol": 107.6}
{"bond": "C-H", "radicals_formed": "[CH2]CC1CCCC(C2CC2)O1 + hydrogen atom, [H]", "bond_dissociation_enthalpy_kcal_per_mol": 101.5}
{"bond": "C-H", "radicals_formed": "CCC1[CH]CCC(C2CC2)O1 + hydrogen atom, [H]", "bond_dissociation_enthalpy_kcal_per_mol": 100.6}
{"bond": "C-H", "radicals_formed": "CCC1CC[CH]C(C2CC2)O1 + hydrogen atom, [H]", "bond_dissociation_enthalpy_kcal_per_mol": 100.6}
{"bond": "C-H", "radicals_formed": "C[CH]C1CCCC(C2CC2)O1 + hydrogen atom, [H]", "bond_dissociation_enthalpy_kcal_per_mol": 100.0}
{"bond": "C-H", "radicals_formed": "CCC1C[CH]CC(C2CC2)O1 + hydrogen atom, [H]", "bond_dissociation_enthalpy_kcal_per_mol": 99.1}
{"bond": "C-C", "radicals_formed": "CCC1CCC[CH]O1 + [CH]1CC1", "bond_dissociation_enthalpy_kcal_per_mol": 97.2}
{"bond": "C-H", "radicals_formed": "CC[C]1CCCC(C2CC2)O1 + hydrogen atom, [H]", "bond_dissociation_enthalpy_kcal_per_mol": 95.1}
{"bond": "C-H", "radicals_formed": "CCC1CCC[C](C2CC2)O1 + hydrogen atom, [H]", "bond_dissociation_enthalpy_kcal_per_mol": 93.4}
{"bond": "C-C", "radicals_formed": "methyl radical, [CH3] + [CH2]C1CCCC(C2CC2)O1", "bond_dissociation_enthalpy_kcal_per_mol": 90.9}
{"bond": "C-C", "radicals_formed": "ethyl radical, [CH2]C + [CH]1CCCC(C2CC2)O1", "bond_dissociation_enthalpy_kcal_per_mol": 87.8}

**CCC1CCCC(C=O)O1**

{"bond": "C-H", "radicals_formed": "[CH2]CC1CCCC(C=O)O1 + hydrogen atom, [H]", "bond_dissociation_enthalpy_kcal_per_mol": 102.0}
{"bond": "C-H", "radicals_formed": "CCC1[CH]CCC(C=O)O1 + hydrogen atom, [H]", "bond_dissociation_enthalpy_kcal_per_mol": 100.6}
{"bond": "C-H", "radicals_formed": "CCC1CC[CH]C(C=O)O1 + hydrogen atom, [H]", "bond_dissociation_enthalpy_kcal_per_mol": 100.5}
{"bond": "C-H", "radicals_formed": "C[CH]C1CCCC(C=O)O1 + hydrogen atom, [H]", "bond_dissociation_enthalpy_kcal_per_mol": 100.0}
{"bond": "C-H", "radicals_formed": "CCC1C[CH]CC(C=O)O1 + hydrogen atom, [H]", "bond_dissociation_enthalpy_kcal_per_mol": 99.2}
{"bond": "C-H", "radicals_formed": "CC[C]1CCCC(C=O)O1 + hydrogen atom, [H]", "bond_dissociation_enthalpy_kcal_per_mol": 95.5}
{"bond": "C-C", "radicals_formed": "methyl radical, [CH3] + [CH2]C1CCCC(C=O)O1", "bond_dissociation_enthalpy_kcal_per_mol": 90.9}
{"bond": "C-H", "radicals_formed": "CCC1CCCC([C]=O)O1 + hydrogen atom, [H]", "bond_dissociation_enthalpy_kcal_per_mol": 89.9}
{"bond": "C-C", "radicals_formed": "ethyl radical, [CH2]C + O=CC1CCC[CH]O1", "bond_dissociation_enthalpy_kcal_per_mol": 88.3}
{"bond": "C-C", "radicals_formed": "CCC1CCC[CH]O1 + formyl radical, [CH]=O", "bond_dissociation_enthalpy_kcal_per_mol": 80.1}

**CCC1CCCC(CN)O1**

{"bond": "C-H", "radicals_formed": "[CH2]CC1CCCC(CN)O1 + hydrogen atom, [H]", "bond_dissociation_enthalpy_kcal_per_mol": 101.5}
{"bond": "C-H", "radicals_formed": "CCC1CC[CH]C(CN)O1 + hydrogen atom, [H]", "bond_dissociation_enthalpy_kcal_per_mol": 100.6}
{"bond": "C-H", "radicals_formed": "CCC1[CH]CCC(CN)O1 + hydrogen atom, [H]", "bond_dissociation_enthalpy_kcal_per_mol": 100.5}
{"bond": "N-H", "radicals_formed": "CCC1CCCC(C[NH])O1 + hydrogen atom, [H]", "bond_dissociation_enthalpy_kcal_per_mol": 100.3}
{"bond": "C-H", "radicals_formed": "C[CH]C1CCCC(CN)O1 + hydrogen atom, [H]", "bond_dissociation_enthalpy_kcal_per_mol": 100.0}
{"bond": "C-H", "radicals_formed": "CCC1C[CH]CC(CN)O1 + hydrogen atom, [H]", "bond_dissociation_enthalpy_kcal_per_mol": 98.9}
{"bond": "C-H", "radicals_formed": "CCC1CCC[C](CN)O1 + hydrogen atom, [H]", "bond_dissociation_enthalpy_kcal_per_mol": 95.7}
{"bond": "C-H", "radicals_formed": "CC[C]1CCCC(CN)O1 + hydrogen atom, [H]", "bond_dissociation_enthalpy_kcal_per_mol": 95.4}
{"bond": "C-H", "radicals_formed": "CCC1CCCC([CH]N)O1 + hydrogen atom, [H]", "bond_dissociation_enthalpy_kcal_per_mol": 92.2}
{"bond": "C-C", "radicals_formed": "methyl radical, [CH3] + [CH2]C1CCCC(CN)O1", "bond_dissociation_enthalpy_kcal_per_mol": 90.9}
{"bond": "C-C", "radicals_formed": "ethyl radical, [CH2]C + NCC1CCC[CH]O1", "bond_dissociation_enthalpy_kcal_per_mol": 88.0}
{"bond": "C-N", "radicals_formed": "[CH2]C1CCCC(CC)O1 + amino radical, [NH2]", "bond_dissociation_enthalpy_kcal_per_mol": 87.6}
{"bond": "C-C", "radicals_formed": "CCC1CCC[CH]O1 + [CH2]N", "bond_dissociation_enthalpy_kcal_per_mol": 81.9}